# Geometry (calculated, isolated molecules, Å, at the energy minimum)

20
C6H9NO3S
C -0.411 -0.972 0.014
S 1.985 0.143 0.751
H 2.204 2.543 0.790
H -2.482 1.125 1.523
H 0.480 0.735 -1.013
H -2.014 -2.752 -0.769
H -1.109 -0.948 -2.021
N -1.705 0.671 1.067
H 0.423 -1.797 -1.780
O -0.285 2.477 1.050
C 2.745 1.722 0.332
H 2.785 1.846 -0.748
H 0.059 -1.693 0.687
C -0.524 1.333 0.767
C -0.565 -1.628 -1.354
H 3.759 1.681 0.722
O -1.198 -2.879 -1.266
C 0.358 0.352 0.003
C -1.765 -0.624 0.601
O -2.741 -1.337 0.644

Structure: CS[C@@H]1C(=O)NC(=O)[C@H]1CO

30
C13H16O
H 1.964 -1.280 1.729
C -0.928 -4.213 0.875
H -0.558 3.671 -2.816
H 2.208 2.845 0.633
C 1.678 1.901 0.602
C -0.186 2.780 -2.310
H -0.868 1.958 -2.534
H 0.591 3.847 -0.632
H 3.143 0.870 1.785
H -1.123 -4.686 1.837
H -1.876 -3.974 0.389
C -0.111 -2.965 1.024
C -0.187 0.584 -0.111
C -0.098 3.016 -0.804
H 0.802 -3.061 1.601
H -1.127 0.492 -0.643
C 0.324 -0.542 0.534
H 0.789 2.529 -2.726
H -0.037 -4.880 -1.041
H -1.837 4.303 -0.734
H -1.401 3.606 0.832
H -1.360 -1.742 -0.108
C 0.475 1.814 -0.090
C -0.436 -1.796 0.461
H -2.189 2.611 -0.391
C -1.461 3.409 -0.237
C 2.206 0.787 1.253
C 1.539 -0.426 1.221
O 0.251 -6.256 0.395
C -0.186 -5.201 0.006

Structure: CC(C)c1cccc(/C=C/CC=O)c1

37
C10H20N4O3
N 0.323 1.193 2.674
H -2.581 -1.093 0.733
H -0.749 2.275 0.184
C 1.541 -0.378 -1.267
H 1.175 1.382 -0.119
C -2.574 1.063 0.422
H -3.456 1.695 0.548
C -1.337 1.794 0.963
H 2.558 -0.902 1.306
C -2.457 0.753 -1.039
H 4.295 -0.877 -0.224
H 3.288 -0.562 -2.288
H 0.778 0.421 3.145
C 0.217 -2.325 -1.623
H -0.654 -1.914 -1.112
H -3.071 -1.231 -3.148
N 0.083 -0.173 0.708
C 2.620 0.064 0.803
H 0.126 -2.117 -2.693
H -1.619 2.549 1.695
H 2.826 0.828 1.547
C -0.570 0.685 1.673
H 4.321 0.884 -0.301
H 0.256 -3.401 -1.472
H 0.236 -1.084 1.124
C 3.669 0.012 -0.316
O 1.427 -1.796 -1.109
H -0.201 1.708 3.370
O -1.606 -0.088 2.270
H -2.025 1.500 -1.703
C -2.674 -0.186 1.327
O -2.693 -0.381 -2.910
C 1.291 0.315 0.072
N 2.882 0.009 -1.564
H -3.601 -0.220 1.894
H 0.850 -0.060 -2.052
N -2.891 -0.341 -1.518

Structure: CO[C@@H]1NCC[C@@H]1N[C@@]1(N)C[C@@H](/C=N/O)CO1

37
C10H20N4O3
H -6.185 -0.763 -2.944
O 2.438 0.576 1.472
C -1.747 -0.936 -0.124
C -2.704 1.186 0.488
H 3.464 1.106 3.129
C 3.258 0.254 -1.709
H -2.388 2.151 0.091
C 2.379 -0.386 0.428
C 1.930 0.958 -1.482
C -2.727 0.123 -0.638
H 4.051 0.939 -2.006
H 1.359 1.103 -2.395
H -1.188 -1.415 -0.924
H -2.360 0.558 -1.564
O -1.786 0.727 1.474
O -5.899 -0.905 -2.040
H 0.881 -0.858 -1.017
H 0.394 -0.430 2.383
H 4.465 0.390 1.843
H 3.410 -0.647 2.831
C 1.219 0.038 -0.492
C 3.508 0.338 2.362
N 3.559 -0.361 -0.405
H -4.631 -0.904 -0.067
N 0.075 0.685 0.114
H 3.999 -1.262 -0.485
C -4.090 -0.423 -0.881
H -3.672 1.302 0.974
H 0.402 1.402 0.753
H 2.083 1.929 -1.010
H -2.266 -1.711 0.443
H 2.239 -1.372 0.876
H -0.921 -1.416 2.406
N -4.619 -0.325 -2.035
H 3.154 -0.502 -2.492
C -0.862 -0.153 0.837
N -0.222 -0.993 1.808

Structure: CO[C@@H]1NCC[C@@H]1N[C@]1(N)C[C@@H](/C=N/O)CO1

37
C10H20N4O3
H -0.604 0.482 2.631
C 2.229 -0.589 -0.243
O 2.296 1.499 -4.318
C -0.545 0.733 0.434
H 3.008 1.686 -4.932
C 0.928 -1.244 0.208
C -1.995 2.607 0.671
C 1.996 0.078 -2.662
N -2.059 1.816 1.911
H -2.244 -0.860 3.733
H -2.331 0.992 -0.725
H 1.614 -2.136 1.877
H 1.866 -3.110 -2.194
N 2.837 0.463 -3.536
H -1.826 2.347 2.733
C -1.506 1.609 -0.366
O 0.924 -2.479 -0.504
H 3.382 -1.322 -1.939
H 1.008 0.530 -2.592
C -2.880 -0.752 2.848
H -3.565 0.082 3.002
H -2.970 3.025 0.427
N -0.219 -0.491 -0.268
C -1.280 0.607 1.782
H -3.444 -1.668 2.698
H 0.375 1.290 0.620
H -1.284 3.435 0.758
H -1.023 -1.108 -0.240
C 2.363 -1.014 -1.716
H 3.048 -0.992 0.350
C 1.385 -2.209 -1.822
O -2.096 -0.553 1.690
N 0.887 -1.480 1.622
H 0.544 -1.959 -2.472
H -0.009 -1.885 1.866
H 2.217 0.491 -0.114
H -1.026 2.081 -1.220

Structure: CO[C@@H]1NCC[C@@H]1N[C@]1(N)C[C@H](/C=N/O)CO1